# Computed reaction energies (gas phase, 298.15 K, from a machine-learned potential, ±0.7 kcal/mol)

| reaction | type | heat of reaction (kcal/mol) |
| --- | --- | --- |
| Cc1nc2ccc(CO)cc2[nH]1 + ClCl (chlorine) = Cc1nc2cc(Cl)c(CO)cc2[nH]1 + Cl (hydrogen chloride) | chlorination of the aromatic ring | -29.6 |
| Cc1nc2ccc(CO)cc2[nH]1 + ClCl (chlorine) = OCc1ccc2nc(CCl)[nH]c2c1 + Cl (hydrogen chloride) | chlorination of a saturated carbon | -25.8 |
| CC(=O)OC(=C=O)CCCl + C (methane) = CC (ethane) + O=C=C(CCCl)OC=O | exchange of groups with methane | 10.5 |
| CC(=O)OC(=C=O)CCCl = C=CC(=C=O)OC(C)=O + Cl (hydrogen chloride) | loss of hydrogen chloride | 7.8 |
| C=CCOCC=Cc1ccc(N)cc1 + C (methane) = C=CCOCC=C + Cc1ccc(N)cc1 | exchange of groups with methane | 8.4 |
| C=CCOCC=Cc1ccc(N)cc1 + C=CC=C (1,3-butadiene) = C=CCOCC1CC=CCC1c1ccc(N)cc1 | Diels-Alder reaction with 1,3-butadiene | -37.5 |
| C#CCC=NCBr + C (methane) = C#C (acetylene) + CCC=NCBr | exchange of groups with methane | 5.0 |
| C#CCC=NCBr + [H][H] (hydrogen) = C#CCCNCBr | hydrogenation of the C=N bond | -28.7 |
| C#CCOCC(=O)O + ClCl (chlorine) = C#CC(Cl)OCC(=O)O + Cl (hydrogen chloride) | chlorination of a saturated carbon | -28.7 |
| C#CCOCC(=O)O = C#CCOC (methoxymethylacetylene) + O=C=O (carbon dioxide) | loss of carbon dioxide | -7.1 |
| N#CC1CCCC(CO)C1 = N#CC1CCCC(C=O)C1 + [H][H] (hydrogen) | loss of hydrogen from the alcohol | 17.2 |
| N#CC1CCCC(CO)C1 + ClCl (chlorine) = N#CC1CCCC(Cl)(CO)C1 + Cl (hydrogen chloride) | chlorination of a saturated carbon | -32.9 |
| O=C(O)c1ncc(O)cn1 + CN (methylamine) = CNC(=O)c1ncc(O)cn1 + O (water) | condensation of the acid with methylamine | -9.6 |
| O=C(O)c1ncc(O)cn1 + O[N+](=O)[O-] (nitric acid) = O=C(O)c1ncc(O)c([N+](=O)[O-])n1 + O (water) | nitration of the aromatic ring with nitric acid | -28.3 |
| CC(=O)NCCc1cccc(C2CC2)c1 + ClCl (chlorine) = CC(=O)NCCc1cccc(C2CC2)c1Cl + Cl (hydrogen chloride) | chlorination of the aromatic ring | -29.1 |
| CC(=O)NCCc1cccc(C2CC2)c1 + O (water) = CC(=O)O (acetic acid) + NCCc1cccc(C2CC2)c1 | hydrolysis of the C(=O)-N bond | 6.7 |
| COCS(=O)(=O)NCNC(C)=O + C (methane) = CC (ethane) + COCS(=O)(=O)NCNC=O | exchange of groups with methane | 9.5 |
| COCS(=O)(=O)NCNC(C)=O + O (water) = CC(=O)O (acetic acid) + COCS(=O)(=O)NCN | hydrolysis of the C(=O)-N bond | 6.3 |
| C#CCCN(C)C(=O)CS + C (methane) = C#CCC (ethylacetylene) + CN(C)C(=O)CS | exchange of groups with methane | 5.1 |
| C#CCCN(C)C(=O)CS + [H][H] (hydrogen) = C=CCCN(C)C(=O)CS | hydrogenation of the C#C bond to C=C | -39.8 |
| C=CCC=CN + C (methane) = C=CCC (1-butene) + C=CN | exchange of groups with methane | 4.4 |
| CC(=O)c1ccc2ccc(C)cc2n1 + O[N+](=O)[O-] (nitric acid) = CC(=O)c1ccc2c([N+](=O)[O-])cc(C)cc2n1 + O (water) | nitration of the aromatic ring with nitric acid | -26.2 |
| CC(=O)c1ccc2ccc(C)cc2n1 + [H][H] (hydrogen) = Cc1ccc2ccc(C(C)O)nc2c1 | hydrogenation of the C=O bond | -14.8 |